Electron affinities of radicals (calculated, isolated molecules, 298.15 K, ±2 kJ/mol):

radical	anion	electron affinity (kJ/mol)
[CH2]C(=O)OCC(N)C[N+](=O)[O-]	[CH2-]C(=O)OCC(N)C[N+](=O)[O-]	224
CC(=O)OCC([NH])C[N+](=O)[O-]	CC(=O)OCC([NH-])C[N+](=O)[O-]	184
C=CC1[N]CCc2cc(S(N)(=O)=O)ccc21	C=CC1[N-]CCc2cc(S(N)(=O)=O)ccc21	144
C=CC1NCCc2cc(S([NH])(=O)=O)ccc21	C=CC1NCCc2cc(S([NH-])(=O)=O)ccc21	322
[CH2]S(=O)(=O)C1CC(=O)N(C=O)C1	[CH2-]S(=O)(=O)C1CC(=O)N(C=O)C1	284
CS(=O)(=O)[C]1CC(=O)N(C=O)C1	CS(=O)(=O)[C-]1CC(=O)N(C=O)C1	253
CS(=O)(=O)C1[CH]C(=O)N(C=O)C1	CS(=O)(=O)C1[CH-]C(=O)N(C=O)C1	296
[NH]C1CCC(O)C(C(F)(F)F)C1	[NH-]C1CCC(O)C(C(F)(F)F)C1	128
NC1CCC([O])C(C(F)(F)F)C1	NC1CCC([O-])C(C(F)(F)F)C1	236
COP(=O)(OC)O[CH]C(N)=O	COP(=O)(OC)O[CH-]C(N)=O	175
COP(=O)(OC)OCC([NH])=O	COP(=O)(OC)OCC([NH-])=O	321
[CH2]C(=O)Oc1cccc(S(=O)(=O)NCC=O)c1	[CH2-]C(=O)Oc1cccc(S(=O)(=O)NCC=O)c1	255
CC(=O)Oc1cccc(S(=O)(=O)[N]CC=O)c1	CC(=O)Oc1cccc(S(=O)(=O)[N-]CC=O)c1	353
CC(=O)Oc1cccc(S(=O)(=O)N[CH]C=O)c1	CC(=O)Oc1cccc(S(=O)(=O)N[CH-]C=O)c1	238
[CH2]C(=O)SCN(C)C	[CH2-]C(=O)SCN(C)C	215
[CH2]C(=O)C=CC	[CH2-]C(=O)C=CC	184
CSC1[CH]C(=O)N(Cl)CC1	CSC1[CH-]C(=O)N(Cl)CC1	210
[NH]CCC(=O)C=CCc1ccccc1	[NH-]CCC(=O)C=CCc1ccccc1	129
NC[CH]C(=O)C=CCc1ccccc1	NC[CH-]C(=O)C=CCc1ccccc1	212